# Isomers (computed, gas phase, 298.15 K)

## C15H22O (±0.7 kcal/mol)

| isomer | ΔH relative to the lowest isomer listed (kcal/mol) |
| --- | --- |
| CC(C)c1cccc(C(=O)CC(C)(C)C)c1 | 0.0 |
| CC(C)CC(=O)c1cccc(C(C)(C)C)c1 | 0.2 |
| CC(C)[C@H]1CCC[C@H](Cc2ccccc2)O1 | 7.4 |
| Cc1ccc([C@H](CC=O)CC(C)(C)C)cc1 | 8.0 |
| CC(C)(C)[C@H]1CO[C@H](Cc2ccccc2)C1 | 10.2 |
| COc1ccccc1CCC1CCCCC1 | 10.9 |

## C4H7NO2S (±0.4 kcal/mol)

| isomer | ΔH relative to the lowest isomer listed (kcal/mol) |
| --- | --- |
| CSCC(=O)C(N)=O | 0.0 |
| NC(=O)[C@H](C=O)CS | 0.6 |
| CC(=O)OC(=N)CS | 6.5 |
| O=CCN(C=O)CS | 17.4 |
| O=C(O)C[C@H]1N[C@@H]1S | 19.9 |
| C[C@H](C#N)S(C)(=O)=O | 21.9 |
| CC(=O)O[C@H]1N[C@@H]1S | 28.1 |
| C[S@](=O)[C@](C)(O)C#N | 32.2 |
| C[S@](=O)[C@@H]1CNC1=O | 33.9 |
| C=NC(=O)C[S@](C)=O | 39.6 |
| C[S@](=O)C/N=C/C=O | 48.9 |
| C#CCNS(C)(=O)=O | 56.2 |

## C12H14N2O (±0.2 kcal/mol)

| isomer | ΔH relative to the lowest isomer listed (kcal/mol) |
| --- | --- |
| C=CC[C@H]1C(=O)N[C@@H]1c1ccc(N)cc1 | 0.0 |
| C=CC[C@H]1C(=O)N[C@H]1c1ccc(N)cc1 | 0.4 |

## C9H9N5O2 (±0.7 kcal/mol)

| isomer | ΔH relative to the lowest isomer listed (kcal/mol) |
| --- | --- |
| NCc1nnnn1C(=O)Oc1ccccc1 | 0.0 |
| CC(=O)c1cnnc(OCc2nnc[nH]2)c1 | 6.8 |

## C14H17BrN4O2 (±0.3 kcal/mol)

| isomer | ΔH relative to the lowest isomer listed (kcal/mol) |
| --- | --- |
| C=C[C@H]1[C@H](O)C[C@H](Br)C[C@@H]1/N=C/c1ccnnc1/C=N/O | 0.0 |
| C=C[C@H]1[C@H](/N=C/c2ccnnc2/C=N/O)C[C@H](Br)C[C@H]1O | 0.3 |
| C=C[C@H]1[C@@H](O)C[C@@H](Br)C[C@H]1/N=C/c1ccnnc1/C=N/O | 2.0 |
| C=C[C@H]1[C@H](O)C[C@@H](Br)C[C@@H]1/N=C\c1ccnnc1/C=N/O | 2.9 |

## C14H23F2N3O2 (±0.3 kcal/mol)

| isomer | ΔH relative to the lowest isomer listed (kcal/mol) |
| --- | --- |
| COC(=O)[C@H]1C[C@]23C[C@H](C(F)F)[C@H]2N[C@H](N)C[C@@]3(C)CN1 | 0.0 |
| COC(=O)[C@H]1C[C@]23C[C@H](C(F)F)[C@@H]2N[C@@H](N)C[C@]3(C)CN1 | 11.8 |
| COC(=O)[C@H]1C[C@]23C[C@H](C(F)F)[C@@H]2N[C@H](N)C[C@@]3(C)CN1 | 43.5 |

## C12H15N5O3 (±0.3 kcal/mol)

| isomer | ΔH relative to the lowest isomer listed (kcal/mol) |
| --- | --- |
| CNc1cc(O)c(/C(=C/n2cncn2)OCCO)cn1 | 0.0 |
| CNc1cc(O)c(/C(=C\n2cncn2)OCCO)cn1 | 0.2 |

## C12H14N8 (±0.9 kcal/mol)

| isomer | ΔH relative to the lowest isomer listed (kcal/mol) |
| --- | --- |
| NNc1nnncc1CCCc1cccc2nn[nH]c12 | 0.0 |
| C#C[C@H]1C[C@H](C#N)[C@H](/N=N/Cc2cncnn2)[C@@H](N)N1 | 35.4 |